Geometry (computed, gas phase, Å, at the energy minimum)

O=S(=O)(Nc1cccnc1)[C@H]1CCCC[C@H]2NCC[C@@H]21, C14H21N3O2S:

41
O=S(=O)(Nc1cccnc1)[C@H]1CCCC[C@H]2NCC[C@@H]21
H -2.37 -0.95 1.57
H -2.54 -3.84 -1.50
O -2.39 1.46 1.38
H -1.11 -2.14 1.33
O -2.40 1.20 -1.09
C 0.03 -0.59 -0.94
N 2.49 3.87 1.27
C 1.54 3.41 0.47
C -1.83 -3.28 -0.90
H -0.06 -0.06 1.16
C 0.42 -2.07 -1.10
H -0.35 2.58 -1.00
H 0.67 -2.49 -0.11
H -0.81 2.42 2.69
C 1.37 0.17 -1.07
C 0.12 2.81 2.30
H 2.11 -2.85 -1.98
H -0.16 -3.86 -2.11
C 2.41 -0.92 -1.32
H 0.99 3.25 4.21
C 2.28 3.80 2.59
H 2.86 -1.23 -0.37
H -0.96 -2.41 -2.68
N -0.61 2.45 -0.03
S -1.70 1.23 0.15
H 3.07 4.18 3.22
H 1.73 3.47 -0.59
C 0.33 2.87 0.93
C 1.12 3.28 3.14
N 1.62 -1.97 -1.93
C -0.63 -2.93 -1.78
H 3.22 -0.60 -1.98
H -0.61 -0.35 -1.79
H 1.34 0.86 -1.91
H 1.61 0.75 -0.18
H -3.46 -2.44 0.18
C -2.54 -2.08 -0.27
C -1.71 -1.39 0.82
C -0.75 -0.29 0.34
H -1.51 -3.95 -0.10
H -2.83 -1.36 -1.04

Rotational constants (GHz): 0.528, 0.231, 0.185

O=S(=O)(Nc1cccnc1)[C@H]1CCCC[C@@H]2NCC[C@H]12, C14H21N3O2S:

41
O=S(=O)(Nc1cccnc1)[C@H]1CCCC[C@@H]2NCC[C@H]12
S 0.04 -1.53 1.36
H -1.76 -0.53 -1.70
C -0.26 0.92 0.10
N 1.62 -1.17 1.67
H 0.51 -0.86 -0.75
C 4.66 -1.58 -1.10
H -2.58 3.12 -0.59
H -2.38 0.51 2.06
H -0.23 3.67 -0.73
H 5.44 -1.72 -1.83
O -0.65 -1.02 2.50
H -3.78 0.58 -0.65
N -1.92 2.37 -0.76
C -1.59 -1.16 -0.82
H -2.68 -1.78 0.93
C -0.67 2.85 -1.32
C -2.72 1.03 1.16
H -1.33 -2.15 -1.18
H 1.69 -0.38 2.30
H 1.27 1.82 -1.20
H 3.50 0.64 1.18
H -3.57 -1.87 -0.56
C 2.80 -2.43 -0.07
C -1.54 1.72 0.50
C 0.20 1.61 -1.21
C 4.61 -0.41 -0.34
H -4.49 -0.11 0.80
C 2.66 -1.29 0.72
C -3.54 0.08 0.29
C -0.34 -0.60 -0.12
N 3.77 -2.57 -0.97
H -0.79 3.19 -2.34
C -2.87 -1.25 -0.00
H -3.39 1.83 1.51
H -0.01 0.96 -2.06
H 0.48 1.10 0.87
H 5.35 0.36 -0.47
O -0.04 -2.91 1.01
H 2.10 -3.25 0.03
C 3.58 -0.26 0.58
H -1.18 2.47 1.22

Rotational constants (GHz): 0.540, 0.238, 0.196

O=S(=O)(Nc1cccnc1)[C@H]1CCCC[C@@H]2NCC[C@@H]12, C14H21N3O2S:

41
O=S(=O)(Nc1cccnc1)[C@H]1CCCC[C@@H]2NCC[C@@H]12
H 1.40 -1.86 -2.44
C -2.07 -1.97 -0.02
H -0.32 -2.35 -1.13
C -0.75 -1.48 -0.63
H -2.59 -2.67 -0.67
O -1.51 2.04 -2.28
C 0.17 -1.17 0.57
H 1.24 2.60 3.45
H 2.16 4.44 2.06
N 0.93 4.09 0.45
H -1.19 -0.82 -2.62
H 3.31 -1.74 -0.77
C -0.76 -0.40 -1.71
C 1.76 -0.92 -2.01
H -0.56 1.16 2.49
H -0.41 3.59 -1.03
H 0.35 -0.09 0.66
H 2.55 -0.56 -2.68
H 0.61 0.63 -2.99
N -0.62 -1.60 1.74
H -1.13 -3.58 1.08
C 0.86 2.78 2.46
H 2.06 -1.81 1.37
H 2.71 -0.18 -0.25
S -1.89 0.97 -1.41
C 2.39 -1.16 -0.64
H -0.02 -1.96 2.47
C 1.37 3.81 1.68
C -0.62 2.26 0.65
H -2.37 -2.73 2.01
C -1.58 -2.60 1.28
H -2.07 0.83 0.80
C 1.53 -1.84 0.42
C -0.15 1.99 1.93
O -3.21 0.44 -1.44
H -2.76 -1.16 0.21
C 0.64 0.14 -2.02
H 0.91 0.93 -1.31
C -0.06 3.34 -0.05
H 1.38 -2.90 0.17
N -1.67 1.48 0.14

Rotational constants (GHz): 0.408, 0.297, 0.257

O=S(=O)(Nc1cccnc1)[C@H]1CCNC1, C9H13N3O2S:

28
O=S(=O)(Nc1cccnc1)[C@H]1CCNC1
N -1.44 -1.13 -0.45
H -3.39 3.03 -0.67
S -0.08 -1.02 -1.38
H -2.29 1.06 -1.78
C -2.30 0.09 1.46
C -2.46 1.09 -0.71
H 2.51 -0.66 -1.93
H 3.59 -1.18 1.59
H 1.01 -1.88 0.98
C -2.06 0.02 0.09
H -1.39 -1.92 0.18
N -2.90 1.12 2.06
C 3.03 -1.14 0.66
C -3.06 2.17 -0.09
H 0.60 0.79 -0.11
H -3.75 2.97 1.79
C 1.53 -0.93 0.88
C 1.09 -0.14 -0.37
H 4.33 -0.04 -0.51
C -3.27 2.14 1.29
H 3.20 -2.07 0.11
C 2.38 0.12 -1.16
N 3.40 0.04 -0.12
O -0.38 -0.19 -2.50
H 1.35 -0.33 1.77
O 0.36 -2.37 -1.55
H 2.38 1.09 -1.65
H -2.00 -0.73 2.10

Rotational constants (GHz): 0.980, 0.364, 0.325

O=S(=O)(Nc1cccnc1)C1CCOCC1, C10H14N2O3S:

30
O=S(=O)(Nc1cccnc1)C1CCOCC1
C 2.35 -0.91 -0.54
S -1.24 -1.65 0.56
H 1.27 -1.33 -4.14
C -1.38 0.09 0.94
H 3.42 -0.24 -3.53
H 0.50 0.32 1.96
H -1.84 2.13 2.71
H -0.86 -0.11 3.03
C 1.13 -1.52 -0.78
C 1.55 -1.22 -3.10
C -0.79 1.96 2.44
C 2.75 -0.62 -2.76
C -0.57 0.48 2.16
N 0.36 -1.98 0.32
H -0.02 0.86 -0.55
H 0.85 -2.09 1.19
H -2.45 0.17 1.18
N 3.16 -0.47 -1.50
C -1.06 1.00 -0.24
O -1.91 -1.87 -0.68
H 2.70 -0.77 0.48
H -2.31 2.62 0.44
C -1.26 2.44 0.20
H -0.96 3.13 -0.59
H -0.22 -2.18 -2.31
O -1.58 -2.37 1.74
O -0.45 2.76 1.32
C 0.72 -1.70 -2.10
H -0.16 2.31 3.26
H -1.70 0.76 -1.09

Rotational constants (GHz): 0.661, 0.396, 0.306